Distorted molecules: computed positions (Å) and forces (eV/Å, ±0.009); atoms in the order of the SMILES, hydrogens last

## C=CC[C@@H](/C=C\C(C)(C)C)OC=C

Energy above the relaxed shape: 1.964 eV

atom x y z Fx Fy Fz
C1 4.388 -0.536 0.305 -1.904 0.510 1.390
C2 3.094 -0.481 -0.117 2.024 -1.533 -2.262
C3 1.883 -0.588 0.708 0.997 4.019 0.529
C4 0.978 0.658 0.326 1.016 -0.854 4.834
C5 -0.268 0.575 1.185 -2.473 -0.350 -0.780
C6 -1.503 -0.036 0.918 3.898 0.253 -0.518
C7 -1.930 -0.976 -0.246 -0.312 3.329 2.400
C8 -2.012 -2.330 0.329 1.086 -2.793 -4.791
C9 -1.059 -0.868 -1.440 -0.829 0.385 -1.671
C10 -3.315 -0.475 -0.598 -0.820 4.461 2.763
O11 1.770 1.819 0.726 -1.610 0.131 -1.092
C12 1.248 3.030 0.260 -2.129 -3.611 -1.073
C13 0.113 3.214 -0.463 0.605 -1.122 0.155
H14 5.195 -0.597 -0.395 0.337 0.150 -0.095
H15 4.585 -0.447 1.414 0.008 -0.304 -1.424
H16 2.944 -0.555 -1.253 0.124 0.230 1.653
H17 2.211 -0.484 1.756 -0.594 -0.221 -0.204
H18 1.306 -1.424 0.542 -0.989 -2.055 -0.294
H19 0.793 0.617 -0.671 -0.374 0.390 -2.872
H20 -0.181 1.147 2.119 -0.059 -0.359 -0.352
H21 -2.174 -0.015 1.729 -0.952 0.123 0.810
H22 -2.643 -2.399 1.107 -1.841 -0.149 3.015
H23 -2.481 -3.034 -0.490 0.666 1.113 1.279
H24 -1.036 -2.786 0.482 0.065 0.154 0.510
H25 -1.568 -1.521 -2.187 0.864 0.386 0.062
H26 -0.076 -1.204 -1.218 0.809 -0.541 -0.147
H27 -0.985 0.170 -1.871 -0.274 -1.008 0.532
H28 -3.284 0.708 -0.850 0.104 -2.786 -0.048
H29 -4.095 -0.418 0.273 1.565 -0.724 -1.286
H30 -3.682 -1.051 -1.356 -1.377 -1.187 -2.242
H31 1.942 3.730 0.486 1.575 2.466 0.571
H32 -0.020 4.188 -0.854 -0.248 0.857 -0.114
H33 -0.623 2.452 -0.824 1.042 0.646 0.760

## CC#C/C=N\C[C@@H]1CO1

Energy above the relaxed shape: 2.041 eV

atom x y z Fx Fy Fz
C1 1.040 2.369 2.191 1.163 4.311 0.810
C2 0.110 1.545 1.666 -9.546 -8.207 -4.796
C3 -0.846 0.749 1.183 6.192 4.995 3.017
C4 -1.860 -0.151 0.639 0.531 2.522 5.564
N5 -1.864 -0.594 -0.476 -1.426 -3.896 -4.438
C6 -0.843 -0.438 -1.463 0.077 5.732 2.630
C7 -0.065 -1.595 -1.702 2.597 -1.867 -0.797
C8 1.203 -1.833 -0.970 -2.424 -3.358 -5.507
O9 1.170 -1.381 -2.458 -0.700 -0.413 2.427
H10 0.601 2.948 3.037 0.574 -0.234 -0.522
H11 1.355 3.067 1.383 0.051 -0.108 0.730
H12 1.876 1.838 2.506 1.655 -0.813 0.760
H13 -2.626 -0.387 1.415 0.192 0.023 -0.950
H14 -1.345 -0.017 -2.294 -0.334 -0.112 -1.358
H15 -0.203 0.468 -1.075 -0.309 -1.609 -0.894
H16 -0.631 -2.423 -2.078 -0.076 -0.629 0.062
H17 1.543 -2.862 -0.919 0.050 0.256 0.249
H18 1.549 -1.150 -0.363 1.733 3.405 3.011

## COC(=O)/C=N/Cc1ccc(OC)cc1

Energy above the relaxed shape: 0.345 eV

atom x y z Fx Fy Fz
C1 -3.348 -0.567 -4.204 -0.695 0.828 -1.044
O2 -2.868 -0.554 -2.907 2.135 -3.805 1.957
C3 -2.274 -1.855 -2.604 -0.808 1.734 -0.449
O4 -2.222 -2.783 -3.376 -0.243 1.037 0.365
C5 -1.718 -1.961 -1.222 -0.148 0.238 -0.137
N6 -1.772 -1.003 -0.397 0.011 0.016 0.004
C7 -1.184 -1.238 0.916 -0.021 -0.021 0.004
C8 -0.088 -0.241 1.183 -0.016 0.005 -0.015
C9 -0.343 1.132 1.108 -0.004 0.039 0.002
C10 0.657 2.051 1.362 -0.022 -0.020 0.006
C11 1.942 1.615 1.699 0.038 0.032 -0.001
O12 2.854 2.596 1.934 -0.033 -0.025 -0.005
C13 4.160 2.182 2.281 -0.009 -0.013 -0.018
C14 2.213 0.255 1.770 0.028 0.011 0.018
C15 1.191 -0.660 1.508 0.000 -0.033 -0.009
H16 -2.564 -0.722 -4.940 0.060 -0.014 -0.034
H17 -4.129 -1.308 -4.354 -0.047 -0.049 0.005
H18 -3.750 0.436 -4.275 -0.249 0.034 -0.625
H19 -1.272 -2.935 -1.006 -0.002 -0.013 -0.025
H20 -0.796 -2.258 1.017 0.004 0.007 -0.001
H21 -1.988 -1.107 1.643 0.005 0.001 -0.010
H22 -1.332 1.475 0.836 0.008 -0.006 0.001
H23 0.469 3.114 1.307 0.003 0.004 -0.004
H24 4.734 3.090 2.431 0.004 0.015 0.003
H25 4.613 1.595 1.480 0.005 -0.001 0.002
H26 4.157 1.597 3.202 0.006 -0.005 0.010
H27 3.197 -0.108 2.022 -0.014 0.002 -0.003
H28 1.410 -1.719 1.560 0.003 0.004 0.003